Enthalpies of homolysis (computed, gas phase, 298.15 K, machine-learned potential, ±2 kJ/mol)

CC(CCBr)C1CC1:

bond	radicals formed	enthalpy of homolysis (kJ/mol)
C-C	[CH3] + BrCC[CH]C1CC1	364.7
C-C	C[CH]C1CC1 + [CH2]CBr	356.5
C-C	[CH2]C(C)C1CC1 + [CH2]Br	379.5
C-Br	[CH2]CC(C)C1CC1 + [Br]	301.1
C-C	C[CH]CCBr + [CH]1CC1	411.2
C-H	[CH2]C(CCBr)C1CC1 + [H]	425.9
C-H	C[C](CCBr)C1CC1 + [H]	403.0
C-H	CC([CH]CBr)C1CC1 + [H]	402.5
C-H	CC(C[CH]Br)C1CC1 + [H]	413.1
C-H	CC(CCBr)[C]1CC1 + [H]	444.7
C-H	CC(CCBr)C1[CH]C1 + [H]	455.1

CC(CCBr)N(C)C:

bond	radicals formed	enthalpy of homolysis (kJ/mol)
C-C	[CH3] + CN(C)[CH]CCBr	338.2
C-C	C[CH]N(C)C + [CH2]CBr	332.3
C-C	[CH2]C(C)N(C)C + [CH2]Br	379.6
C-Br	[CH2]CC(C)N(C)C + [Br]	302.1
C-N	C[CH]CCBr + C[N]C	327.8
C-N	C[N]C(C)CCBr + [CH3]	321.6
C-H	[CH2]C(CCBr)N(C)C + [H]	426.0
C-H	C[C](CCBr)N(C)C + [H]	384.1
C-H	CC([CH]CBr)N(C)C + [H]	405.6
C-H	CC(C[CH]Br)N(C)C + [H]	415.8
C-H	[CH2]N(C)C(C)CCBr + [H]	383.2

CC(CCBr)[N+](=O)[O-]:

bond	radicals formed	enthalpy of homolysis (kJ/mol)
C-C	[CH3] + O=[N+]([O-])[CH]CCBr	371.3
C-C	C[CH][N+](=O)[O-] + [CH2]CBr	353.4
C-C	[CH2]C(C)[N+](=O)[O-] + [CH2]Br	380.9
C-Br	[CH2]CC(C)[N+](=O)[O-] + [Br]	297.1
C-H	[CH2]C(CCBr)[N+](=O)[O-] + [H]	431.5
C-H	C[C](CCBr)[N+](=O)[O-] + [H]	395.5
C-H	CC([CH]CBr)[N+](=O)[O-] + [H]	412.2
C-H	CC(C[CH]Br)[N+](=O)[O-] + [H]	413.5
C-N	C[CH]CCBr + O=[N+][O-]	261.6

CC(CCC#N)C(N)=O:

bond	radicals formed	enthalpy of homolysis (kJ/mol)
C-C	[CH3] + N#CCC[CH]C(N)=O	355.8
C-C	C[CH]C(N)=O + [CH2]CC#N	359.1
C-C	[CH2]C(C)C(N)=O + [CH2]C#N	360.0
C-C	[CH2]CC(C)C(N)=O + [C]#N	515.6
C-C	C[CH]CCC#N + N[C]=O	367.2
C-N	CC([C]=O)CCC#N + [NH2]	420.5
C-H	[CH2]C(CCC#N)C(N)=O + [H]	428.3
C-H	C[C](CCC#N)C(N)=O + [H]	387.0
C-H	CC([CH]CC#N)C(N)=O + [H]	420.9
C-H	CC(C[CH]C#N)C(N)=O + [H]	389.6
N-H	CC(CCC#N)C([NH])=O + [H]	474.7

CC(CCC#N)C1CC1:

bond	radicals formed	enthalpy of homolysis (kJ/mol)
C-C	[CH3] + N#CCC[CH]C1CC1	366.1
C-C	C[CH]C1CC1 + [CH2]CC#N	371.5
C-C	[CH2]C(C)C1CC1 + [CH2]C#N	353.3
C-C	[CH2]CC(C)C1CC1 + [C]#N	510.8
C-C	C[CH]CCC#N + [CH]1CC1	411.8
C-H	[CH2]C(CCC#N)C1CC1 + [H]	426.4
C-H	C[C](CCC#N)C1CC1 + [H]	403.0
C-H	CC([CH]CC#N)C1CC1 + [H]	420.3
C-H	CC(C[CH]C#N)C1CC1 + [H]	390.4
C-H	CC(CCC#N)[C]1CC1 + [H]	444.9
C-H	CC(CCC#N)C1[CH]C1 + [H]	456.0

CC(CCC#N)N(C)C:

bond	radicals formed	enthalpy of homolysis (kJ/mol)
C-C	[CH3] + CN(C)[CH]CCC#N	341.2
C-C	C[CH]N(C)C + [CH2]CC#N	348.2
C-C	[CH2]C(C)N(C)C + [CH2]C#N	354.2
C-C	[CH2]CC(C)N(C)C + [C]#N	512.7
C-N	C[CH]CCC#N + C[N]C	329.3
C-N	C[N]C(C)CCC#N + [CH3]	321.2
C-H	[CH2]C(CCC#N)N(C)C + [H]	427.2
C-H	C[C](CCC#N)N(C)C + [H]	386.4
C-H	CC([CH]CC#N)N(C)C + [H]	420.4
C-H	CC(C[CH]C#N)N(C)C + [H]	390.1
C-H	[CH2]N(C)C(C)CCC#N + [H]	390.3